Bond lengths and angles (computed, gas phase, atoms numbered as in the SMILES, hydrogens last)

C#CCC1=C[C@H]1CC=C

bond,length (Å)
C1#C2,1.204
C2-C3,1.462
C3-C4,1.481
C4=C5,1.295
C5-C6,1.508
C6-C7,1.519
C7-C8,1.497
C8=C9,1.333
C6-C4,1.499

angle,value (degrees)
C1-C2-C3,178.8
C2-C3-C4,112.7
C3-C4-C5,150.9
C3-C4-C6,144.2
C5-C4-C6,64.8
C4-C5-C6,64.1
C5-C6-C7,121.7
C5-C6-C4,51.0
C7-C6-C4,120.6
C6-C7-C8,111.5
C7-C8-C9,124.7

C#CCC1=C[C@H]1CN

bond,length (Å)
C1#C2,1.205
C2-C3,1.465
C3-C4,1.484
C4=C5,1.296
C5-C6,1.509
C6-C7,1.524
C7-N8,1.454
C6-C4,1.499

angle,value (degrees)
C1-C2-C3,178.6
C2-C3-C4,111.6
C3-C4-C5,150.1
C3-C4-C6,145.1
C5-C4-C6,64.9
C4-C5-C6,64.1
C5-C6-C7,121.8
C5-C6-C4,51.0
C7-C6-C4,121.8
C6-C7-N8,116.5